## Reaction energies, calculated (gas phase, 298.15 K, ±0.02 eV)

reaction	heat of reaction (eV)	ΔG (eV)
ClCc1cc[nH]n1 + chlorine (ClCl) -> ClCc1cc(Cl)[nH]n1 + hydrogen chloride (Cl)	-1.128	-1.111
ClCc1cc[nH]n1 + water (O) -> OCc1cc[nH]n1 + hydrogen chloride (Cl)	0.230	0.249
ClCc1cc[nH]n1 + chlorine (ClCl) -> ClCc1n[nH]cc1Cl + hydrogen chloride (Cl)	-1.115	-1.090
ClCc1cc[nH]n1 + chlorine (ClCl) -> ClC(Cl)c1cc[nH]n1 + hydrogen chloride (Cl)	-1.122	-1.092
ClCc1ccn[nH]1 + chlorine (ClCl) -> ClCc1cc(Cl)n[nH]1 + hydrogen chloride (Cl)	-1.188	-1.161
ClCc1ccn[nH]1 + chlorine (ClCl) -> ClC(Cl)c1ccn[nH]1 + hydrogen chloride (Cl)	-1.090	-1.062
ClCc1ccn[nH]1 + nitric acid (O[N+](=O)[O-]) -> O=[N+]([O-])c1cn[nH]c1CCl + water (O)	-1.268	-1.190
ClCc1ccn[nH]1 + chlorine (ClCl) -> ClCc1[nH]ncc1Cl + hydrogen chloride (Cl)	-1.138	-1.114
Clc1cc[nH]n1 + nitric acid (O[N+](=O)[O-]) -> O=[N+]([O-])c1c[nH]nc1Cl + water (O)	-1.031	-0.975
Clc1cc[nH]n1 + chlorine (ClCl) -> Clc1cc(Cl)[nH]n1 + hydrogen chloride (Cl)	-1.118	-1.102
Clc1cc[nH]n1 + nitric acid (O[N+](=O)[O-]) -> O=[N+]([O-])c1cc(Cl)n[nH]1 + water (O)	-1.079	-1.022
Clc1cc[nH]n1 + chlorine (ClCl) -> Clc1c[nH]nc1Cl + hydrogen chloride (Cl)	-1.070	-1.053
FC(F)c1ccn[nH]1 + chlorine (ClCl) -> FC(F)c1cc(Cl)n[nH]1 + hydrogen chloride (Cl)	-1.161	-1.136
FC(F)c1ccn[nH]1 + nitric acid (O[N+](=O)[O-]) -> O=[N+]([O-])c1cn[nH]c1C(F)F + water (O)	-1.147	-1.074
FC(F)c1ccn[nH]1 + chlorine (ClCl) -> FC(F)(Cl)c1ccn[nH]1 + hydrogen chloride (Cl)	-1.226	-1.187
FC(F)c1ccn[nH]1 + nitric acid (O[N+](=O)[O-]) -> O=[N+]([O-])c1cc(C(F)F)[nH]n1 + water (O)	-1.077	-1.018